**Conformers (computed, gas phase, atoms numbered as in the SMILES, hydrogens last, machine-learned potential, ±0.4 kJ/mol)**

O=C(/C=C/CO)OCOc1ccccc1

| conformer | shape | energy above the lowest (kJ/mol) |
| --- | --- | --- |
| 1 | O1-C2-C3-C4 -1°; C3-C4-C5-O6 0°; C4-C5-O6-H20 179°; O1-C2-O7-C8 5°; C2-O7-C8-O9 83° | 0.00 |
| 2 | O1-C2-C3-C4 -1°; C3-C4-C5-O6 -3°; C4-C5-O6-H20 -68°; O1-C2-O7-C8 1°; C2-O7-C8-O9 180° | 2.99 |
| 3 | O1-C2-C3-C4 0°; C3-C4-C5-O6 0°; C4-C5-O6-H20 180°; O1-C2-O7-C8 0°; C2-O7-C8-O9 179° | 3.29 |
| 4 | O1-C2-C3-C4 -179°; C3-C4-C5-O6 4°; C4-C5-O6-H20 68°; O1-C2-O7-C8 0°; C2-O7-C8-O9 180° | 4.13 |
| 5 | O1-C2-C3-C4 -180°; C3-C4-C5-O6 1°; C4-C5-O6-H20 -179°; O1-C2-O7-C8 0°; C2-O7-C8-O9 179° | 4.56 |

N#Cc1ncc(S(N)(=O)=O)nc1Cc1nc(O)co1

| conformer | shape | energy above the lowest (kJ/mol) |
| --- | --- | --- |
| 1 | C5-C6-S7-N8 122°; C6-S7-N8-H21 -118°; N11-C12-C13-C14 102°; C12-C13-C14-N15 5°; N15-C16-O17-H25 4° | 0.00 |
| 2 | C5-C6-S7-N8 123°; C6-S7-N8-H21 109°; N11-C12-C13-C14 -107°; C12-C13-C14-N15 3°; N15-C16-O17-H25 -2° | 1.09 |
| 3 | C5-C6-S7-N8 122°; C6-S7-N8-H21 107°; N11-C12-C13-C14 84°; C12-C13-C14-N15 -134°; N15-C16-O17-H25 -1° | 3.86 |
| 4 | C5-C6-S7-N8 123°; C6-S7-N8-H21 108°; N11-C12-C13-C14 -115°; C12-C13-C14-N15 -148°; N15-C16-O17-H25 4° | 5.95 |
| 5 | C5-C6-S7-N8 123°; C6-S7-N8-H21 107°; N11-C12-C13-C14 103°; C12-C13-C14-N15 -176°; N15-C16-O17-H25 -1° | 6.01 |

C[Si](C)(C)c1nccnn1

| conformer | shape | energy above the lowest (kJ/mol) |
| --- | --- | --- |
| 1 | C1-Si2-C5-N6 -180° | 0.00 |
| 2 | C1-Si2-C5-N6 121° | 0.38 |

c1ccc(CCOCCc2ccccc2)cc1

| conformer | shape | energy above the lowest (kJ/mol) |
| --- | --- | --- |
| 1 | C3-C4-C5-C6 -76°; C4-C5-C6-O7 -60°; C5-C6-O7-C8 -180°; C6-O7-C8-C9 -166°; O7-C8-C9-C10 72° | 0.00 |
| 2 | C3-C4-C5-C6 97°; C4-C5-C6-O7 -68°; C5-C6-O7-C8 102°; C6-O7-C8-C9 -175°; O7-C8-C9-C10 66° | 0.41 |
| 3 | C3-C4-C5-C6 143°; C4-C5-C6-O7 78°; C5-C6-O7-C8 -172°; C6-O7-C8-C9 173°; O7-C8-C9-C10 -62° | 1.93 |
| 4 | C3-C4-C5-C6 15°; C4-C5-C6-O7 63°; C5-C6-O7-C8 -180°; C6-O7-C8-C9 171°; O7-C8-C9-C10 -68° | 4.18 |
| 5 | C3-C4-C5-C6 84°; C4-C5-C6-O7 -180°; C5-C6-O7-C8 -180°; C6-O7-C8-C9 175°; O7-C8-C9-C10 -69° | 4.27 |

CC#CC(=O)/C=C/CO

| conformer | shape | energy above the lowest (kJ/mol) |
| --- | --- | --- |
| 1 | C3-C4-C6-C7 0°; C6-C7-C8-O9 3°; C7-C8-O9-H17 65° | 0.00 |
| 2 | C3-C4-C6-C7 0°; C6-C7-C8-O9 3°; C7-C8-O9-H17 65° | 0.02 |
| 3 | C3-C4-C6-C7 0°; C6-C7-C8-O9 125°; C7-C8-O9-H17 -61° | 1.11 |
| 4 | C3-C4-C6-C7 0°; C6-C7-C8-O9 0°; C7-C8-O9-H17 180° | 1.34 |
| 5 | C3-C4-C6-C7 -176°; C6-C7-C8-O9 4°; C7-C8-O9-H17 66° | 3.93 |

COC[C@@H]1CC[C@@H](c2ccc(C#N)cc2)C1=O

| conformer | shape | energy above the lowest (kJ/mol) |
| --- | --- | --- |
| 1 | C1-O2-C3-C4 173°; O2-C3-C4-C5 56°; C6-C7-C8-C9 0° | 0.00 |
| 2 | C1-O2-C3-C4 175°; O2-C3-C4-C5 58°; C6-C7-C8-C9 74° | 0.68 |
| 3 | C1-O2-C3-C4 175°; O2-C3-C4-C5 55°; C6-C7-C8-C9 7° | 3.83 |
| 4 | C1-O2-C3-C4 -180°; O2-C3-C4-C5 -64°; C6-C7-C8-C9 -1° | 3.96 |